A distorted molecule: calculated positions (Å), displacements from the relaxed shape (Å), forces (meV/Å, ±9) and work on the way back, half of force times distance (meV); atoms in the order of the SMILES, hydrogens last

# C/N=C(\CC#N)CC(C)=O

atom,x (Å),y (Å),z (Å),dx (Å),dy (Å),dz (Å),Fx (meV/Å),Fy (meV/Å),Fz (meV/Å),work (meV)
C1,-2.118,0.012,-2.228,0.014,0.030,0.023,-2468,-2734,-1167,72
N2,-0.961,0.577,-1.774,-0.062,0.031,-0.051,4079,187,4709,244
C3,-0.545,0.293,-0.524,0.028,0.009,0.000,-5112,-538,-3765,74
C4,-1.429,-0.562,0.455,-0.025,0.045,0.061,3923,-1337,-2309,150
C5,-0.989,-0.414,1.786,0.079,0.025,-0.019,-380,202,1209,24
N6,-0.738,-0.240,2.894,0.035,0.026,-0.015,427,65,694,-3
C7,0.645,0.786,0.011,-0.067,-0.047,-0.006,4398,1742,-1177,185
C8,1.701,-0.367,0.311,0.029,-0.098,-0.117,434,7928,4023,618
C9,2.878,0.089,1.225,0.005,-0.068,0.004,-1124,3483,-2263,126
O10,1.495,-1.463,0.116,0.032,-0.038,-0.015,-1222,-6880,-2084,-127
H11,-2.149,-1.138,-2.185,0.030,-0.037,-0.067,-24,1469,400,41
H12,-3.033,0.429,-1.809,-0.028,0.002,-0.040,-116,-98,510,9
H13,-2.220,0.205,-3.272,-0.033,0.006,0.042,5,236,-888,18
H14,-2.418,-0.387,0.349,0.047,0.015,0.087,-3137,703,-322,82
H15,-1.224,-1.616,0.162,0.001,0.033,0.042,-274,443,94,-9
H16,1.172,1.429,-0.781,-0.012,-0.008,-0.022,-789,-732,966,3
H17,0.465,1.457,0.852,-0.069,-0.024,-0.028,340,-366,302,12
H18,3.499,-0.727,1.255,-0.086,-0.068,-0.036,1854,-1565,338,33
H19,2.537,0.414,2.209,-0.005,-0.022,-0.014,-261,-301,-142,-5
H20,3.359,1.045,0.744,0.019,0.010,-0.031,-552,-1905,872,28

Sum of the work: 1572 meV. Energy above the relaxed shape: 1558 meV